**Calculated electron affinities of radicals (isolated molecules, 298.15 K, from a machine-learned potential, ±2 kJ/mol)**

radical: anion; electron affinity (kJ/mol)
[NH]c1ccc(C(N)(O)CC=O)cc1: [NH-]c1ccc(C(N)(O)CC=O)cc1; 189.4
[NH]C(O)(CC=O)c1ccc(N)cc1: [NH-]C(O)(CC=O)c1ccc(N)cc1; 185.4
Nc1ccc(C(N)([O])CC=O)cc1: Nc1ccc(C(N)([O-])CC=O)cc1; 266.5
Nc1ccc(C(N)(O)[CH]C=O)cc1: Nc1ccc(C(N)(O)[CH-]C=O)cc1; 241.6